# Geometry, computed (isolated molecules, Å, at the energy minimum)

## CC(C)(C)CC(=O)/C=C\[C@@H]1CO1, C10H16O2

28
C10H16O2
C -1.2121 -0.0987 0.2737
H 2.9946 -1.3918 -4.1216
H 0.7469 0.5642 2.1747
H -0.4644 -0.5187 2.8767
H -1.4981 -1.0979 0.6218
H -3.4291 1.1006 1.2618
H -1.1213 3.0153 1.7892
H -0.3869 1.1665 3.3891
C 0.0939 -0.2562 -0.4763
H -1.9669 0.1677 -0.4763
H -2.9203 -0.1776 2.3718
H -2.7870 1.5160 2.8529
C -1.2719 0.8910 1.4390
C -2.6872 0.8267 2.0138
C 1.1364 -1.7840 -2.1728
O 1.0901 0.4025 -0.2425
C 3.4166 -1.2639 -3.1322
C 2.5454 -1.4187 -1.9597
C -0.2780 0.5005 2.5320
O 3.4751 -2.4466 -2.3472
H -0.9133 -1.6898 -1.7953
H 2.8025 -0.8859 -1.0581
H 0.0100 2.4164 0.5700
H 0.9922 -2.5521 -2.9248
H 4.2772 -0.6123 -3.0577
C 0.0609 -1.2919 -1.5406
H -1.7057 2.6022 0.1781
C -0.9995 2.3163 0.9604

Rotational constants (GHz): 2.538, 0.367, 0.354

## CC(C)(C)CC(=O)/C=C\CN, C9H17NO

28
C9H17NO
C 0.9797 -1.6462 -0.4950
H -3.6038 1.6087 2.6217
C -0.3644 0.3248 1.8112
N -3.5245 1.3070 1.6589
H 1.9551 0.7314 0.6569
H 2.9950 -1.1595 -2.2922
H -0.5449 0.0154 -2.1204
O -1.0880 1.4647 -0.1298
C -2.8775 -0.0024 1.5887
H 1.1718 -2.4656 -1.1885
H 0.6279 -0.8991 -3.0780
H 3.4798 -0.5849 -0.6942
H 1.5558 -1.8306 0.4134
H -3.5527 -0.7403 2.0205
C 0.5098 -0.0730 -2.3754
C -0.1707 0.9285 0.4717
H 1.4023 1.7863 -0.6559
H 3.1581 0.5726 -1.9909
H -0.0789 -1.6711 -0.2348
C 1.3707 -0.3172 -1.1388
H -2.7518 -0.2453 0.5351
H -2.9310 1.9730 1.1797
H 0.8085 0.8474 -2.8787
H -1.5539 -0.5048 3.2937
H 0.5251 0.1887 2.4134
C -1.5489 -0.0822 2.2941
C 2.8394 -0.3738 -1.5519
C 1.2116 0.8472 -0.1345

Rotational constants (GHz): 2.260, 0.561, 0.535

## CC(C)(C)CC(=O)/C=C/S, C8H14OS

24
C8H14OS
C 0.4073 1.7319 2.8668
H -1.4845 -0.1287 -2.5526
C -0.0465 -0.7130 -1.0327
H -1.0307 1.6896 1.3132
H 1.4424 1.5271 3.1152
S -0.5195 2.3360 4.2009
H 0.1285 -0.4816 -3.1828
O 2.1090 0.7513 0.8841
H 1.9105 -1.4181 -1.6455
H -0.7518 -1.1244 0.9886
C -0.0080 1.5024 1.6140
C 1.1374 -1.6697 -0.9187
C -1.1299 -1.1166 -0.0342
H -0.4282 1.4119 -0.9818
H -1.6808 2.4612 3.5475
H -1.9811 -0.4344 -0.0787
H 1.2136 0.9779 -1.4897
C -0.6179 -0.7830 -2.4469
C 0.9459 0.9838 0.6047
H -0.9313 -1.8013 -2.6809
H -1.4927 -2.1193 -0.2630
H 0.8070 -2.6916 -1.1107
C 0.4128 0.7415 -0.7882
H 1.5886 -1.6329 0.0714

Rotational constants (GHz): 2.372, 0.480, 0.444

## CC(C)(C)CC(=O)/C=C/[SiH3], C8H16OSi

26
C8H16OSi
H 0.6480 -2.3551 -2.3266
H 2.0374 -2.3807 -1.2344
C -1.2670 0.2119 1.6262
H -0.6807 -1.2517 -0.5813
C 2.3779 0.3235 -1.0090
H -0.4948 -0.1722 -2.8779
H 3.0598 0.4306 -1.8538
H 2.1393 1.3145 -0.6312
H 0.1177 1.3502 -2.2143
C 1.5213 -1.7912 -1.9943
C -0.3670 0.5406 0.4741
Si -2.9421 0.8233 3.8138
H 2.1929 -1.6774 -2.8459
C 1.1185 -0.4210 -1.4496
C -1.8237 1.1736 2.3744
O -0.1211 1.6927 0.1834
H 0.6890 -1.2777 0.4908
H 2.9011 -0.2315 -0.2277
C 0.1849 -0.6588 -0.2614
H -1.4476 -0.8388 1.8289
H -2.3715 1.3849 5.0532
C 0.4032 0.3572 -2.5530
H -1.5795 2.1938 2.0881
H -4.2662 1.4359 3.5935
H -3.0888 -0.6384 3.9529
H 1.0589 0.4618 -3.4186

Rotational constants (GHz): 3.003, 0.402, 0.387

## CC(C)(C)CC(=O)/C=C/c1ccccc1, C14H18O

33
C14H18O
H 3.3661 -0.1918 0.5791
H 3.5417 -1.0177 -2.3436
C -4.6511 2.8023 0.2117
H 0.0680 0.8796 -0.6216
C -2.5403 1.8656 -0.4805
H 0.9913 -1.0395 -2.2085
C 1.0766 -1.8199 -1.4496
H 2.4235 -3.7348 -0.0466
H -5.0314 2.7841 2.3239
C -4.3360 2.5296 1.5369
H -3.9924 2.6719 -1.8287
C 2.4334 -0.2650 0.0190
H 1.0757 -2.7838 -1.9600
H 4.4964 -1.6962 -1.0200
H 3.5561 -2.7622 -2.0677
H -2.8791 1.7101 2.8833
C -0.9477 0.9585 1.2400
H -0.8320 0.7122 2.2906
H 2.4391 0.4922 -0.7692
H 3.3462 -2.6627 1.0145
O 1.3994 -0.2821 2.1623
C -3.1250 1.9247 1.8516
C 1.3059 0.0166 0.9849
C 2.3610 -1.6612 -0.6378
C -2.2082 1.5878 0.8516
C 2.4318 -2.7523 0.4274
H -1.8544 1.6032 -1.2739
H 1.5904 -2.6960 1.1164
C 0.0843 0.6584 0.4373
H 0.1904 -1.7784 -0.8155
C -3.7488 2.4663 -0.7959
H -5.5922 3.2706 -0.0385
C 3.5611 -1.7900 -1.5731

Rotational constants (GHz): 1.522, 0.234, 0.215

## CC(C)/C=C/C(=O)CC(C)C, C10H18O

29
C10H18O
H -1.6951 3.5419 -0.7073
H 2.4113 -0.4281 3.1438
H -1.2651 2.8396 -2.2684
H 1.3201 0.0401 0.2265
C -2.3557 1.4880 -0.9752
C -2.0430 2.8825 -1.5028
H -0.6342 1.6052 0.3285
C 3.0226 -0.7732 2.3115
H 2.5166 -2.7638 -0.4830
C -0.2324 -1.1481 0.9932
H 3.4246 0.1024 1.7993
C -1.1117 0.8814 -0.3399
O -2.5111 -0.7219 0.7480
H -0.3719 0.6517 -1.1125
H -3.7951 1.0265 -2.5236
H -2.9266 3.3337 -1.9536
C 1.0556 -0.8414 0.8045
C 3.0839 -2.1357 0.2019
C 2.2063 -1.6300 1.3452
H -3.1257 -0.3966 -1.7273
H 3.8614 -1.3418 2.7124
H -2.1499 0.5127 -2.8926
H 1.8050 -2.4884 1.8888
C -2.8892 0.6003 -2.0929
H 3.9199 -2.7169 0.5901
H 3.4926 -1.2977 -0.3650
H -0.5130 -2.0207 1.5720
C -1.3781 -0.3654 0.4800
H -3.1218 1.5636 -0.2016

Rotational constants (GHz): 1.986, 0.423, 0.399